## Isomers, calculated (isolated molecules, 298.15 K)

### C6H9NO3 (±0.2 kcal/mol)

isomer: ΔH relative to the lowest isomer listed (kcal/mol)
CC(=O)O[N@]1C[C@H]1[C@@H]1CO1: 0.0
CC(=O)O[N@]1C[C@H]1[C@H]1CO1: 0.8
CC(=O)O[N@]1C[C@@H]1[C@@H]1CO1: 1.4
CC(=O)O[N@]1C[C@@H]1[C@H]1CO1: 3.0

### C11H23NOSSi (±0.2 kcal/mol)

C[Si](C)(C)[C@H]1CC[C@H]2[C@@H]1CSC[C@@H]2NO: 0.0
C[Si](C)(C)[C@H]1CC[C@H]2[C@H]1CSC[C@@H]2NO: 1.3
C[Si](C)(C)[C@H]1CC[C@H]2[C@H]1CSC[C@H]2NO: 1.9
C[Si](C)(C)[C@H]1CC[C@@H]2[C@H]1CSC[C@@H]2NO: 2.0

### C10H8BrNO4 (±0.3 kcal/mol)

O=C1OC[C@H](Br)[C@H]1c1ccc([N+](=O)[O-])cc1: 0.0
O=C1OC[C@H](Br)[C@@H]1c1ccc([N+](=O)[O-])cc1: 1.0

### C11H12N6O3S (±0.3 kcal/mol)

NS(=O)(=O)c1ccc(NCc2cncc(/C=N/O)n2)cn1: 0.0
NS(=O)(=O)c1ccc(NCc2cncc(/C=N\O)n2)cn1: 2.0

### C5H8ClNO2 (±0.19 kcal/mol)

CC(=O)OC/N=C/CCl: 0.0
CC(=O)OC/N=C\CCl: 4.5

### C13H25NO2 (±0.3 kcal/mol)

NC[C@H]1CCC[C@@]2(CCO)CC[C@H](O)C[C@@H]12: 0.0
NC[C@H]1CCC[C@]2(CCO)CC[C@@H](O)C[C@@H]12: 0.9
NC[C@H]1CCC[C@]2(CCO)CC[C@H](O)C[C@@H]12: 1.1
NC[C@H]1CCC[C@]2(CCO)CC[C@H](O)C[C@H]12: 5.4

### C10H12F3NO3 (±0.7 kcal/mol)

Nc1ccc(C[C@H](O)[C@H](O)OC(F)(F)F)cc1: 0.0
CO[C@](O)(COC(F)(F)F)c1ccc(N)cc1: 10.2
COc1ccc([C@](N)(O)COC(F)(F)F)cc1: 13.2
C#CCO[C@@]1(C(F)F)CC[C@@](F)([N+](=O)[O-])CC1: 120.7

### C8H13BrOS (±0.2 kcal/mol)

C=C[C@H](Br)C[C@@H](C=C)[S@@](C)=O: 0.0
C=C[C@H](Br)C[C@@H](C=C)[S@](C)=O: 0.5
C=C[C@H](Br)C[C@H](C=C)[S@@](C)=O: 0.8
C=C[C@H](Br)C[C@H](C=C)[S@](C)=O: 1.4